## Torsional profiles (calculated, gas phase, the rest relaxed at each angle, atoms numbered as in the SMILES, hydrogens last, ±0.1 kcal/mol)

### C[C@@H](C#N)c1ccccc1

| C1-C2-C5-C6 angle (degrees) | torsional energy (kcal/mol) |
| --- | --- |
| 0 | 1.4 |
| 15 | 1.4 |
| 30 | 1.4 |
| 45 | 1.0 |
| 60 | 0.4 |
| 75 | 0.0 |
| 90 | 0.0 |
| 105 | 0.2 |
| 120 | 0.6 |
| 135 | 1.1 |
| 150 | 1.4 |
| 165 | 1.4 |
| 180 | 1.4 |
| 195 | 1.4 |
| 210 | 1.3 |
| 225 | 1.0 |
| 240 | 0.4 |
| 255 | 0.1 |
| 270 | 0.0 |
| 285 | 0.2 |
| 300 | 0.6 |
| 315 | 1.1 |
| 330 | 1.4 |
| 345 | 1.4 |

### [C-]#[N+]CSC

| N2-C3-S4-C5 angle (degrees) | torsional energy (kcal/mol) |
| --- | --- |
| 0 | 4.1 |
| 15 | 3.5 |
| 30 | 2.1 |
| 45 | 0.7 |
| 60 | 0.0 |
| 75 | 0.3 |
| 90 | 1.3 |
| 105 | 2.5 |
| 120 | 3.4 |
| 135 | 3.7 |
| 150 | 3.4 |
| 165 | 3.0 |
| 180 | 2.7 |
| 195 | 3.0 |
| 210 | 3.4 |
| 225 | 3.7 |
| 240 | 3.4 |
| 255 | 2.5 |
| 270 | 1.3 |
| 285 | 0.3 |
| 300 | 0.0 |
| 315 | 0.7 |
| 330 | 2.1 |
| 345 | 3.5 |

### CC(=O)[C@@H]1CC(=O)OC1=O

| C1-C2-C4-C5 angle (degrees) | torsional energy (kcal/mol) |
| --- | --- |
| 0 | 6.1 |
| 15 | 5.3 |
| 30 | 4.5 |
| 45 | 3.9 |
| 60 | 3.3 |
| 75 | 3.1 |
| 90 | 3.0 |
| 105 | 3.2 |
| 120 | 2.9 |
| 135 | 2.3 |
| 150 | 1.5 |
| 165 | 0.7 |
| 180 | 0.2 |
| 195 | 0.0 |
| 210 | 0.7 |
| 225 | 1.9 |
| 240 | 2.8 |
| 255 | 3.3 |
| 270 | 3.6 |
| 285 | 4.1 |
| 300 | 5.0 |
| 315 | 5.7 |
| 330 | 6.4 |
| 345 | 6.5 |